**Calculated electron affinities of radicals (gas phase, 298.15 K, machine-learned potential, ±2 kJ/mol)**

radical: anion; electron affinity (kJ/mol)
- C=CCOC=CC([O])=O: C=CCOC=CC(=O)[O-]; 327.7
- C=CCOC=C[S]: C=CCOC=C[S-]; 180.5
- [CH2]S(=O)C=COCC=C: C=CCOC=CS([CH2-])=O; 183.7